**Proton affinities (computed, gas phase, 298.15 K, ±2 kJ/mol)**

**CCC1CC(N(C)C)CCC1=O**

ion formed               atom  proton affinity (kJ/mol)
CCC1CC([NH+](C)C)CCC1=O  N     951
CCC1CC(N(C)C)CCC1=[OH+]  O     863

**CCC1CC(N)CCC1=O**

ion formed            atom  proton affinity (kJ/mol)
CCC1CC([NH3+])CCC1=O  N     906